Electron affinities of radicals, computed (gas phase, 298.15 K, machine-learned potential, ±1.8 kJ/mol):

{"radical": "OCC([S])CO", "anion": "OCC([S-])CO", "electron_affinity_kj_per_mol": 281}